Conformers, computed (isolated molecules, atoms numbered as in the SMILES, hydrogens last, ±0.4 kJ/mol):

**C[C@H]1COC(=O)[C@H]1c1ccc(N)cc1**

conformer	shape	relative energy (kJ/mol)
1	C5-C7-C8-C9 25°; C10-C11-N12-H24 -27°	0.00
2	C5-C7-C8-C9 -150°; C10-C11-N12-H24 156°	0.25

**CC[C@H]1C(=O)OC[C@H]1C1CC1**

conformer	shape	relative energy (kJ/mol)
1	C1-C2-C3-C4 167°; C7-C8-C9-C10 -151°	0.00
2	C1-C2-C3-C4 74°; C7-C8-C9-C10 -84°	1.88
3	C1-C2-C3-C4 174°; C7-C8-C9-C10 -45°	2.92
4	C1-C2-C3-C4 74°; C7-C8-C9-C10 28°	5.16
5	C1-C2-C3-C4 -52°; C7-C8-C9-C10 -86°	5.38

**CC[C@H]1C(=O)OC[C@@H]1C1CC1**

conformer	shape	relative energy (kJ/mol)
1	C1-C2-C3-C4 -62°; C7-C8-C9-C10 154°	0.00
2	C1-C2-C3-C4 74°; C7-C8-C9-C10 152°	1.59
3	C1-C2-C3-C4 163°; C7-C8-C9-C10 145°	2.91
4	C1-C2-C3-C4 172°; C7-C8-C9-C10 90°	4.34
5	C1-C2-C3-C4 67°; C7-C8-C9-C10 90°	5.07

**CC[C@H]1C(=O)OC[C@@H]1CCO**

conformer	shape	relative energy (kJ/mol)
1	C1-C2-C3-C4 75°; C7-C8-C9-C10 69°; C8-C9-C10-O11 -64°; C9-C10-O11-H25 -179°	0.00
2	C1-C2-C3-C4 -64°; C7-C8-C9-C10 60°; C8-C9-C10-O11 59°; C9-C10-O11-H25 178°	1.18